**Bond dissociation enthalpy by substituent (calculated, isolated molecules, 298.15 K, from a machine-learned potential, ±2 kJ/mol)**

substituent	molecule	product	bond dissociation enthalpy (kJ/mol)
acetyl	CC(=O)CC(=O)OCN(C)C	CC(=O)CC([O])=O + [CH2]N(C)C	365.6
cyano	CN(C)COC(=O)CC#N	[CH2]N(C)C + N#CCC([O])=O	370.5
acetoxy	CC(=O)OCC(=O)OCN(C)C	CC(=O)OCC([O])=O + [CH2]N(C)C	369.7
H	CC(=O)OCN(C)C	CC([O])=O + [CH2]N(C)C	354.2
methoxy	COCC(=O)OCN(C)C	COCC([O])=O + [CH2]N(C)C	360.9
methylsulfonyl	CN(C)COC(=O)CS(C)(=O)=O	[CH2]N(C)C + CS(=O)(=O)CC([O])=O	377.6
benzyl	CN(C)COC(=O)CCc1ccccc1	[CH2]N(C)C + [O]C(=O)CCc1ccccc1	364.0
carboxy	CN(C)COC(=O)CC(=O)O	[CH2]N(C)C + [O]C(=O)CC(=O)O	369.8
tert-butyl	CN(C)COC(=O)CC(C)(C)C	[CH2]N(C)C + CC(C)(C)CC([O])=O	355.0
aminomethyl	CN(C)COC(=O)CCN	[CH2]N(C)C + NCCC([O])=O	359.4
isopropyl	CC(C)CC(=O)OCN(C)C	CC(C)CC([O])=O + [CH2]N(C)C	357.3
bromo	CN(C)COC(=O)CBr	[CH2]N(C)C + [O]C(=O)CBr	364.4
ethynyl	C#CCC(=O)OCN(C)C	C#CCC([O])=O + [CH2]N(C)C	358.7
mercapto	CN(C)COC(=O)CS	[CH2]N(C)C + [O]C(=O)CS	357.9
4-pyridyl	CN(C)COC(=O)Cc1ccncc1	[CH2]N(C)C + [O]C(=O)Cc1ccncc1	365.2
methylthio	CSCC(=O)OCN(C)C	CSCC([O])=O + [CH2]N(C)C	346.5
hydroxymethyl	CN(C)COC(=O)CCO	[CH2]N(C)C + [O]C(=O)CCO	364.6
acetamido	CC(=O)NCC(=O)OCN(C)C	CC(=O)NCC([O])=O + [CH2]N(C)C	367.6
methyl	CCC(=O)OCN(C)C	CCC([O])=O + [CH2]N(C)C	355.9
nitro	CN(C)COC(=O)C[N+](=O)[O-]	[CH2]N(C)C + [O]C(=O)C[N+](=O)[O-]	377.3